# Geometry and vibrations, calculated (gas phase, Å, at the energy minimum)

## COC(=O)c1cccc2cc(S(C)(=O)=O)[nH]c12, C11H11NO4S

28
COC(=O)c1cccc2cc(S(C)(=O)=O)[nH]c12
O -0.340 2.128 -2.903
C -0.156 -0.851 1.874
O -0.176 2.397 -0.682
C -0.261 -2.073 1.267
H -0.523 -3.698 -1.172
H -0.353 3.762 -4.079
C -0.338 -1.811 -0.136
C -0.529 -2.027 -2.518
O -0.473 0.856 3.751
C -0.339 0.202 -1.559
H -0.521 -0.188 -3.643
C 1.758 -0.454 3.822
H 2.159 -1.444 3.622
H -0.175 1.148 1.117
H 2.199 0.293 3.168
C -0.271 -0.407 -0.296
N -0.147 0.157 0.938
C -0.290 3.556 -3.018
C -0.467 -0.631 -2.660
C -0.468 -2.623 -1.271
S 0.011 -0.480 3.569
H 1.905 -0.182 4.865
O -0.526 -1.577 4.312
H -0.629 -2.640 -3.401
H 0.642 3.934 -2.606
C -0.276 1.671 -1.649
H -1.124 4.005 -2.486
H -0.292 -3.022 1.773

Harmonic vibrations (cm^-1): 33, 55, 75, 79, 107, 155, 161, 180, 193, 214, 251, 270, 284, 327, 333, 349, 380, 455, 477, 511, 517, 555, 575, 593, 634, 655, 681, 754, 767, 781, 802, 819, 845, 874, 941, 948, 959, 979, 988, 988, 1061, 1079, 1119, 1168, 1182, 1186, 1202, 1218, 1241, 1316, 1326, 1354, 1365, 1382, 1389, 1439, 1459, 1462, 1464, 1482, 1497, 1508, 1521, 1560, 1633, 1660, 1751, 3060, 3067, 3151, 3164, 3178, 3183, 3190, 3205, 3220, 3264, 3617
Zero-point energy: 555 kJ/mol
Entropy at 298.15 K (vibrations below 60 cm^-1 counted as 60): 524.5 J/(mol K)
Rotational constants (GHz): 0.756, 0.264, 0.205

## Cc1ccc(CN(C=O)CC(F)F)cc1, C11H13F2NO

28
Cc1ccc(CN(C=O)CC(F)F)cc1
H -0.518 -2.192 0.645
O 3.452 -2.172 -0.777
C -2.463 3.567 -0.937
H 1.738 -2.646 -1.765
F 1.072 -2.523 2.652
H -2.833 3.971 0.004
C -0.063 -1.691 -0.210
H 1.191 -0.212 1.489
H -2.077 -0.552 1.219
C 1.915 -0.943 1.130
C -0.789 1.786 -1.555
C -2.287 1.357 0.260
H 0.596 0.222 -2.028
F 2.710 -1.229 3.308
C -1.718 0.099 0.432
H -0.415 2.444 -2.329
H -3.308 3.500 -1.624
H -1.750 4.273 -1.357
H -3.087 1.676 0.917
C -0.683 -0.329 -0.393
H -0.243 -2.312 -1.088
H 2.933 -2.685 1.963
C -1.834 2.218 -0.735
C 2.243 -2.181 -0.906
N 1.377 -1.626 -0.024
C -0.221 0.531 -1.388
C 2.221 -1.913 2.244
H 2.839 -0.438 0.853

Harmonic vibrations (cm^-1): 6, 17, 26, 48, 50, 77, 128, 156, 238, 263, 308, 314, 328, 372, 397, 412, 444, 481, 504, 548, 580, 647, 695, 733, 767, 824, 851, 855, 890, 940, 958, 982, 986, 1015, 1027, 1040, 1066, 1092, 1118, 1132, 1157, 1202, 1215, 1229, 1243, 1248, 1320, 1328, 1340, 1355, 1390, 1408, 1419, 1421, 1446, 1450, 1461, 1478, 1497, 1497, 1503, 1557, 1627, 1667, 1744, 2994, 3041, 3050, 3076, 3098, 3108, 3123, 3131, 3144, 3167, 3168, 3183, 3185
Zero-point energy: 592 kJ/mol
Entropy at 298.15 K (vibrations below 60 cm^-1 counted as 60): 516.2 J/(mol K)
Rotational constants (GHz): 1.011, 0.305, 0.269